Computed positions (Å) and forces (eV/Å, ±0.009), one bond to hydrogen stretched or pressed. Atoms in the order of the SMILES, hydrogens last

molecule                          bond     relaxed length (Å)  length (Å)  force on H, away from its neighbour (eV/Å)  energy above the relaxed shape (eV)
Cc1ccc([C@H]2CC[C@@H](F)C2=O)cc1  C3–H18   1.081               1.191       -2.751                                      0.164
COC(=O)c1cccc(COC(C)=O)c1         C1–H18   1.087               1.304       -4.002                                      0.535
C=CC/C=C/N[C@H](C=C)CF            C2–H14   1.085               1.193       -2.707                                      0.162
CC#C/C=C/C=N/CO                   C4–H13   1.085               1.411       -4.613                                      1.017
CC(C)(C)/C=N\OC(=O)CN             N11–H24  1.012               1.215       -4.766                                      0.598
O=CC(O)(O)C[SiH3]                 O5–H10   0.969               1.066       -3.286                                      0.179
CC(=O)C/C=C/B(O)O                 O8–H17   0.956               1.147       -5.398                                      0.638

# Cc1ccc([C@H]2CC[C@@H](F)C2=O)cc1

Positions:
C1 2.125 -0.640 -3.838
C2 1.489 -0.539 -2.480
C3 0.448 0.359 -2.241
C4 -0.164 0.433 -0.998
C5 0.251 -0.392 0.049
C6 -0.401 -0.291 1.397
C7 -0.181 1.032 2.150
C8 -1.397 1.146 3.078
C9 -2.544 0.677 2.216
F10 -2.889 1.694 1.322
C11 -1.926 -0.438 1.358
O12 -2.551 -1.279 0.769
C13 1.288 -1.290 -0.185
C14 1.901 -1.360 -1.431
H15 3.181 -0.895 -3.759
H16 2.041 0.300 -4.379
H17 1.642 -1.413 -4.435
H18 0.079 1.071 -3.121
H19 -0.975 1.134 -0.844
H20 -0.052 -1.119 2.023
H21 0.766 1.047 2.686
H22 -0.179 1.858 1.440
H23 -1.565 2.148 3.466
H24 -1.298 0.461 3.924
H25 -3.448 0.364 2.731
H26 1.620 -1.940 0.614
H27 2.707 -2.064 -1.591

Forces:
C1 0.019 0.013 0.023
C2 -0.010 0.057 -0.105
C3 -0.780 1.510 -1.858
C4 -0.048 0.066 -0.056
C5 0.030 -0.023 -0.050
C6 -0.024 0.027 0.016
C7 0.040 -0.008 0.025
C8 -0.023 -0.012 -0.007
C9 0.026 0.023 -0.024
F10 0.001 -0.016 0.014
C11 0.000 -0.015 -0.003
O12 0.002 0.010 0.005
C13 -0.015 0.016 0.020
C14 -0.028 0.020 -0.021
H15 0.009 -0.011 0.003
H16 -0.007 -0.007 0.002
H17 -0.011 -0.007 -0.009
H18 0.852 -1.649 2.031
H19 -0.005 0.003 0.013
H20 0.003 -0.001 -0.002
H21 -0.020 0.001 -0.014
H22 -0.004 0.002 -0.003
H23 0.004 -0.007 -0.002
H24 0.005 0.008 -0.001
H25 -0.016 -0.003 0.008
H26 0.006 -0.005 0.002
H27 -0.002 0.006 -0.002

# COC(=O)c1cccc(COC(C)=O)c1

Positions:
C1 0.602 4.990 -0.628
O2 0.911 3.607 -0.828
C3 0.419 2.790 0.115
O4 -0.229 3.181 1.056
C5 0.759 1.365 -0.133
C6 1.520 0.963 -1.229
C7 1.811 -0.383 -1.406
C8 1.344 -1.326 -0.498
C9 0.581 -0.931 0.601
C10 0.053 -1.939 1.578
O11 -1.304 -2.313 1.262
C12 -1.440 -3.285 0.340
C13 -2.887 -3.540 0.044
O14 -0.511 -3.855 -0.172
C15 0.294 0.420 0.778
H16 1.010 5.336 0.318
H17 1.060 5.513 -1.459
H18 -0.690 5.168 -0.626
H19 1.879 1.702 -1.929
H20 2.402 -0.699 -2.253
H21 1.554 -2.376 -0.641
H22 -0.013 -1.513 2.575
H23 0.672 -2.833 1.596
H24 -2.976 -4.412 -0.593
H25 -3.303 -2.670 -0.461
H26 -3.440 -3.682 0.970
H27 -0.292 0.755 1.622

Forces:
C1 -3.424 0.252 -0.040
O2 -0.134 0.327 -0.012
C3 -0.069 -0.067 0.140
O4 0.044 -0.031 -0.046
C5 -0.011 0.024 0.000
C6 -0.003 -0.001 0.017
C7 0.007 0.000 -0.013
C8 -0.007 -0.005 0.011
C9 0.004 0.036 0.004
C10 -0.012 0.004 0.012
O11 -0.007 -0.006 -0.001
C12 -0.020 0.024 0.024
C13 0.017 -0.001 -0.015
O14 0.020 -0.022 -0.020
C15 0.018 -0.043 -0.034
H16 -0.221 -0.008 0.021
H17 -0.167 0.016 -0.051
H18 3.971 -0.503 0.003
H19 0.006 0.006 -0.014
H20 0.004 -0.002 -0.004
H21 0.004 -0.014 -0.005
H22 0.003 -0.005 -0.007
H23 0.002 0.002 -0.002
H24 -0.006 0.004 0.009
H25 -0.002 -0.001 0.004
H26 -0.003 -0.003 0.001
H27 -0.013 0.016 0.019

# C=CC/C=C/N[C@H](C=C)CF

Positions:
C1 -2.359 -3.322 -1.286
C2 -1.559 -2.783 -0.368
C3 -1.941 -1.634 0.520
C4 -1.045 -0.447 0.313
C5 -0.315 0.087 1.300
N6 0.478 1.224 1.239
C7 0.773 1.862 -0.018
C8 1.717 1.117 -0.932
C9 2.353 -0.008 -0.622
C10 1.300 3.254 0.270
F11 2.443 3.161 1.054
H12 -3.366 -2.955 -1.434
H13 -2.031 -4.139 -1.912
H14 -0.449 -3.200 -0.237
H15 -2.984 -1.372 0.323
H16 -1.880 -1.943 1.567
H17 -0.992 -0.045 -0.692
H18 -0.356 -0.351 2.291
H19 1.241 1.250 1.896
H20 -0.175 2.006 -0.547
H21 1.872 1.572 -1.905
H22 2.203 -0.493 0.332
H23 3.028 -0.477 -1.322
H24 1.570 3.772 -0.650
H25 0.566 3.830 0.830

Forces:
C1 0.153 -0.077 -0.002
C2 2.270 -0.857 0.277
C3 0.130 -0.034 0.012
C4 0.000 0.025 0.019
C5 -0.027 -0.032 -0.010
N6 0.037 0.013 0.036
C7 0.006 -0.012 -0.030
C8 0.010 -0.013 -0.001
C9 -0.020 0.021 -0.005
C10 -0.010 0.037 0.005
F11 0.006 -0.004 0.008
H12 -0.006 0.026 0.019
H13 -0.012 0.003 0.002
H14 -2.518 0.949 -0.298
H15 -0.001 -0.018 -0.020
H16 -0.006 0.001 0.005
H17 0.003 -0.006 -0.002
H18 0.002 0.005 -0.003
H19 -0.024 -0.002 -0.020
H20 0.002 0.003 0.002
H21 0.001 -0.001 0.009
H22 0.001 -0.005 0.004
H23 0.004 -0.005 -0.008
H24 -0.008 -0.008 0.004
H25 0.008 -0.011 -0.007

# CC#C/C=C/C=N/CO

Positions:
C1 -1.699 -2.451 -3.754
C2 -1.445 -1.631 -2.575
C3 -1.223 -0.955 -1.599
C4 -0.992 -0.148 -0.453
C5 0.201 -0.028 0.156
C6 0.371 0.818 1.323
N7 1.499 0.932 1.905
C8 1.555 1.791 3.067
O9 2.603 2.716 2.935
H10 -1.652 -1.846 -4.658
H11 -0.960 -3.245 -3.836
H12 -2.686 -2.906 -3.700
H13 -2.097 0.564 0.059
H14 1.072 -0.556 -0.206
H15 -0.517 1.356 1.677
H16 1.704 1.149 3.940
H17 0.643 2.378 3.205
H18 3.371 2.225 2.631

Forces:
C1 0.017 -0.011 0.014
C2 -0.030 -0.080 -0.117
C3 -0.173 0.320 0.348
C4 -3.037 1.841 1.262
C5 -0.447 0.269 0.173
C6 0.071 0.035 0.063
N7 0.019 -0.011 -0.012
C8 -0.022 -0.011 0.019
O9 0.007 0.002 -0.007
H10 0.003 0.007 0.001
H11 -0.009 0.010 0.001
H12 0.000 0.004 0.006
H13 3.628 -2.318 -1.656
H14 -0.027 -0.036 -0.052
H15 -0.011 -0.026 -0.035
H16 0.005 0.008 -0.008
H17 0.007 -0.004 -0.005
H18 -0.001 0.001 0.004

# CC(C)(C)/C=N\OC(=O)CN

Positions:
C1 1.884 1.091 0.723
C2 1.750 -0.112 -0.216
C3 2.989 -0.192 -1.107
C4 1.633 -1.408 0.592
C5 0.555 0.057 -1.128
N6 -0.692 0.157 -0.870
O7 -0.931 0.100 0.526
C8 -2.260 0.162 0.844
O9 -2.545 0.137 2.007
C10 -3.269 0.253 -0.287
N11 -4.642 0.283 0.165
H12 2.792 0.978 1.317
H13 1.965 2.020 0.156
H14 1.036 1.167 1.397
H15 2.931 -1.045 -1.786
H16 3.106 0.714 -1.702
H17 3.882 -0.311 -0.493
H18 0.785 -1.382 1.271
H19 1.524 -2.269 -0.068
H20 2.543 -1.546 1.177
H21 0.737 0.107 -2.198
H22 -3.046 1.141 -0.875
H23 -3.112 -0.588 -0.960
H24 -4.793 1.195 0.953
H25 -4.846 -0.558 0.691

Forces:
C1 -0.019 0.029 0.011
C2 -0.016 -0.001 0.005
C3 0.049 -0.013 0.009
C4 -0.020 -0.009 0.031
C5 -0.033 0.008 0.000
N6 0.022 -0.005 -0.007
O7 0.049 0.001 -0.003
C8 -0.028 -0.019 0.019
O9 0.033 0.000 -0.021
C10 0.026 0.204 0.214
N11 -0.731 3.435 2.472
H12 0.003 -0.002 -0.002
H13 -0.001 -0.017 0.008
H14 0.014 -0.005 -0.014
H15 -0.003 0.009 -0.001
H16 -0.004 0.007 -0.008
H17 -0.021 0.001 -0.010
H18 0.021 0.009 -0.012
H19 -0.002 -0.014 -0.016
H20 0.001 0.007 0.000
H21 -0.007 -0.005 0.008
H22 -0.001 -0.001 0.003
H23 -0.054 -0.051 0.000
H24 0.719 -3.694 -2.933
H25 0.002 0.127 0.245

# O=CC(O)(O)C[SiH3]

Positions:
O1 1.985 -1.706 -1.413
C2 1.776 -0.936 -0.507
C3 0.522 -0.067 -0.456
O4 0.961 1.278 -0.457
O5 -0.258 -0.337 -1.573
C6 -0.244 -0.292 0.832
Si7 -1.813 0.740 0.987
H8 2.489 -0.791 0.318
H9 1.144 1.511 -1.371
H10 0.289 -1.039 -2.160
H11 -0.512 -1.348 0.900
H12 0.408 -0.060 1.678
H13 -2.442 0.368 2.272
H14 -2.749 0.438 -0.108
H15 -1.508 2.180 1.008

Forces:
O1 -0.014 -0.012 -0.039
C2 0.012 0.029 0.060
C3 -0.029 -0.097 -0.169
O4 0.018 0.007 0.052
O5 1.535 -2.072 -1.803
C6 0.011 -0.004 0.004
Si7 -0.003 -0.012 0.003
H8 0.011 -0.016 -0.016
H9 0.000 0.003 -0.038
H10 -1.543 2.158 1.949
H11 0.000 0.007 -0.001
H12 -0.001 0.002 0.004
H13 0.001 0.003 -0.009
H14 0.002 0.006 0.003
H15 -0.001 -0.003 0.002

# CC(=O)C/C=C/B(O)O

Positions:
C1 -1.059 1.549 1.969
C2 -0.099 2.099 0.947
O3 0.700 2.966 1.221
C4 -0.173 1.526 -0.460
C5 -0.209 0.029 -0.490
C6 0.757 -0.742 -1.004
B7 0.664 -2.296 -1.000
O8 1.608 -3.104 -1.570
O9 -0.406 -2.891 -0.402
H10 -1.048 2.176 2.854
H11 -0.755 0.537 2.238
H12 -2.068 1.486 1.560
H13 0.674 1.913 -1.021
H14 -1.093 1.919 -0.907
H15 -1.078 -0.455 -0.056
H16 1.620 -0.243 -1.438
H17 2.470 -2.523 -2.055
H18 -0.359 -3.848 -0.467

Forces:
C1 -0.004 -0.007 -0.027
C2 0.020 0.012 0.002
O3 -0.008 -0.008 -0.001
C4 -0.029 0.002 0.002
C5 0.025 -0.004 -0.001
C6 -0.080 0.020 0.031
B7 0.178 0.269 -0.089
O8 4.001 2.347 -2.267
O9 0.015 -0.096 -0.018
H10 -0.002 0.011 0.020
H11 -0.001 -0.008 0.001
H12 0.003 0.000 0.002
H13 0.001 0.007 -0.007
H14 0.012 0.000 0.006
H15 -0.004 0.003 0.003
H16 0.019 0.001 -0.006
H17 -4.134 -2.571 2.340
H18 -0.011 0.025 0.010